## Bond strengths (computed, isolated molecules, 298.15 K, ±2 kJ/mol)

### NCC1CN(O)CCO1

bond	radicals formed	bond dissociation enthalpy (kJ/mol)
N-H	[NH]CC1CN(O)CCO1 + [H]	421
C-H	NCC1CN(O)C[CH]O1 + [H]	407
C-H	NC[C]1CN(O)CCO1 + [H]	403
C-H	NCC1CN(O)[CH]CO1 + [H]	403
C-H	NCC1[CH]N(O)CCO1 + [H]	403
C-H	N[CH]C1CN(O)CCO1 + [H]	385
C-N	[NH2] + [CH2]C1CN(O)CCO1	365
C-C	[CH2]N + ON1C[CH]OCC1	345
O-H	NCC1CN([O])CCO1 + [H]	316
N-O	NCC1C[N]CCO1 + [OH]	263

### NCCC#CCCc1ccccc1

bond	radicals formed	bond dissociation enthalpy (kJ/mol)
C-C	[CH2]CN + [C]#CCCc1ccccc1	531
C-C	[C]#CCCN + [CH2]Cc1ccccc1	528
C-H	NCCC#CCCc1cc[c]cc1 + [H]	472
C-H	NCCC#CCCc1c[c]ccc1 + [H]	471
C-H	NCCC#CCCc1[c]cccc1 + [H]	470
C-C	[CH2]CC#CCCN + [c]1ccccc1	440
N-H	[NH]CCC#CCCc1ccccc1 + [H]	422
C-H	N[CH]CC#CCCc1ccccc1 + [H]	387
C-H	NCCC#CC[CH]c1ccccc1 + [H]	375
C-H	NC[CH]C#CCCc1ccccc1 + [H]	375
C-H	NCCC#C[CH]Cc1ccccc1 + [H]	371
C-N	[NH2] + [CH2]CC#CCCc1ccccc1	370
C-C	[CH2]N + [CH2]C#CCCc1ccccc1	307
C-C	[CH2]C#CCCN + [CH2]c1ccccc1	284

### CC1C=CCCC1

bond	radicals formed	bond dissociation enthalpy (kJ/mol)
C-H	CC1[C]=CCCC1 + [H]	458
C-H	CC1C=[C]CCC1 + [H]	456
C-H	[CH2]C1C=CCCC1 + [H]	427
C-H	CC1[CH]CCC=C1 + [H]	415
C-H	CC1C=CC[CH]C1 + [H]	413
C-H	CC1C=C[CH]CC1 + [H]	351
C-H	C[C]1C=CCCC1 + [H]	343
C-C	[CH3] + [CH]1C=CCCC1	308